**Geometry (computed, gas phase, Å, at the energy minimum)**

**NN(B(O)OCO)[C@H]1C[C@H]2CCC[C@@H]2[C@@H](OC(F)(F)F)[C@H]1[N+](=O)[O-], C11H19BF3N3O6**

Rotational constants (GHz): 0.326, 0.154, 0.128

43
C11H19BF3N3O6
H 1.1900 4.1052 -0.5740
H -1.5031 3.2260 2.6059
C -0.1938 4.2514 1.1464
H -1.7022 2.0506 0.4627
C -0.6341 -0.5524 0.4279
H 0.1964 2.7893 2.7231
C -0.7684 1.9163 1.0100
C 0.2637 3.6615 -0.2125
C 0.3452 1.2195 -1.1422
H 0.0181 -1.0367 -3.6053
O -1.8686 0.2363 2.3560
O 2.9193 -4.7199 -1.9925
H 1.3846 -0.3166 -0.0886
H 1.3615 -5.2047 -3.2611
C -1.6091 -0.3109 3.5471
N 0.4813 -1.2099 -1.6837
H 1.1796 1.3942 -1.8241
H 0.6014 4.8236 1.6206
C 0.3898 2.1628 0.0455
H 0.1913 0.3844 2.1312
H 1.3233 1.9878 0.5995
O -2.6406 0.1969 -0.5423
H -1.1176 -1.7982 -2.7173
H -0.5778 1.3590 -1.7043
H -0.4060 -1.5247 0.8559
N -0.4703 -1.0191 -2.7201
F -0.9338 -1.4654 3.4485
O 1.9336 -2.6175 -0.4005
F -2.7523 -0.5473 4.1596
O -2.2586 -1.9331 -0.4783
C 0.4419 -0.2156 -0.6317
C -0.7137 0.5038 1.5287
C 1.5587 -4.6498 -2.3468
B 1.2004 -2.4185 -1.5407
H 2.5468 -3.3520 -0.5014
H 1.0205 -5.0938 -1.5109
H 3.4436 -4.4647 -2.7555
O 1.1265 -3.3363 -2.5740
N -1.9613 -0.7692 -0.2430
H -1.0332 4.9299 1.0068
C -0.6034 3.0422 2.0227
F -0.8705 0.4890 4.3283
H -0.4992 3.8264 -0.9756

**NN(B(O)OCO)[C@H]1C[C@H]2CCC[C@@H]2[C@@H](OC(F)(F)F)[C@@H]1[N+](=O)[O-], C11H19BF3N3O6**

Rotational constants (GHz): 0.341, 0.159, 0.127

43
C11H19BF3N3O6
C 3.5358 -0.5436 -0.3168
H -4.3134 3.0786 -0.9462
N -1.4055 -1.6707 -0.5001
H -2.6145 -0.7091 2.3665
H 0.9773 -0.9892 -1.4920
F 0.5444 -3.3310 -2.3661
C -0.2796 -1.0292 0.2561
F 1.8498 -4.6056 -1.2213
C 1.8078 0.9532 0.3631
H 0.5867 0.8444 2.1324
O -4.2361 1.1105 1.1590
C -4.0529 2.1675 -1.4836
C 1.0427 -1.2888 -0.4446
H 4.9252 0.3521 1.1173
C 1.5646 -3.3481 -1.5067
O -2.9711 1.5186 -0.8753
H 1.7058 1.3245 -0.6656
C 3.0892 1.5267 0.9616
H -5.0020 1.2239 0.5884
H -3.7384 2.4043 -2.4977
O -5.2203 1.3858 -1.4792
H -2.2761 0.7463 3.0033
H 3.0600 1.3983 2.0456
H 3.2047 2.5908 0.7629
N -1.9016 0.6064 1.0593
C 4.2252 0.6721 0.3478
C -0.6259 0.4627 0.3971
H 0.2584 2.2624 1.1348
H -0.7494 0.8708 -0.6070
C 0.5087 1.2007 1.1025
H -0.2847 -1.5053 1.2339
O 1.2883 -2.7135 -0.3604
O -2.1527 -2.4098 0.1223
H 2.1754 -0.9281 1.3056
C 2.1330 -0.5365 0.2816
N -1.9340 0.0421 2.3630
O -1.5288 -1.3740 -1.6783
B -3.0768 1.0889 0.4353
H -5.0601 0.6055 -2.0174
H 4.7970 1.2378 -0.3852
F 2.6120 -2.8160 -2.1515
H 3.4658 -0.3988 -1.3961
H 4.0663 -1.4778 -0.1485

**NN(C#C[C@H]1CCCNC1)[C@H]1CSCS1, C10H17N3S2**

Rotational constants (GHz): 1.220, 0.179, 0.170

32
C10H17N3S2
H 2.6375 -0.3255 3.5014
C -0.2759 -0.2744 -1.2455
H -2.2322 -0.4250 0.5094
C 1.5977 -0.2401 1.7560
C -5.0621 -1.0320 -1.6221
H 0.9000 0.5775 1.9977
S -4.4070 0.0640 -0.3566
H -5.6206 -1.8477 -1.1694
C 2.6781 1.1480 -0.0215
H 1.0985 -1.1840 1.9732
H -2.5746 1.2239 -1.8240
H -3.2518 -1.8765 0.4577
H 2.5853 -0.9951 0.0276
S -3.6870 -1.7077 -2.6049
N -1.3979 -0.3917 -1.9994
C 3.8969 1.2733 0.8858
N 2.8324 -0.1686 2.5226
H -5.7142 -0.4572 -2.2752
N -1.8806 0.8607 -2.4709
H -1.7731 -2.2782 -1.3081
C 3.4970 1.1171 2.3439
C -2.9601 -0.9775 -0.0849
H 2.8446 1.9585 2.6271
C -2.3475 -1.3610 -1.4346
C 1.9242 -0.1567 0.2636
H 4.3761 1.1459 2.9867
H 1.9958 1.9839 0.1560
H 2.9645 1.1863 -1.0722
C 0.7119 -0.2455 -0.5494
H 4.3790 2.2398 0.7343
H -2.3577 0.6692 -3.3428
H 4.6229 0.4963 0.6385